Bonds broken and formed (computed, isolated molecules, 298.15 K, bond dissociation enthalpies in kJ/mol, from a machine-learned potential, ±3 kJ/mol)

CC(=O)CC1CC1Oc1ccccc1 + S → CC(=O)S + CC1CC1Oc1ccccc1; broken C-C in CC(=O)CC1CC1Oc1ccccc1 343.8, S-H in S 380.5; formed C-S in CC(=O)S 310.1, C-H in CC1CC1Oc1ccccc1 411.0; ΔH 724.3 - 721.1 = 3.2 kJ/mol